**Binding of pairs of molecules, calculated (isolated molecules, best geometry found, against the relaxed molecules far apart, from a machine-learned potential, ±0.4 kJ/mol)**

pair: binding energy (kJ/mol); closest contact
- N#C[C@@H]1CCN1 with CO: 24; H···O 2.27 Å
- [C-]#[N+]CCOC with CC#N: 24; H···N 2.61 Å
- C=CC[C@@H](C)F with CC: 6; H···H 2.64 Å

18
N#C[C@@H]1CCN1 and CO, binding energy 24 kJ/mol
N 2.56 0.81 0.45
C 1.65 0.10 0.42
C 0.51 -0.82 0.40
C 0.72 -2.23 -0.22
C -0.66 -2.01 -0.86
N -0.49 -0.55 -0.64
H 0.10 -0.88 1.40
H 1.52 -2.22 -0.96
H 0.85 -3.05 0.47
H -0.78 -2.30 -1.90
H -1.46 -2.46 -0.26
H -1.30 -0.05 -0.30
C -0.38 2.72 0.02
O -1.03 1.84 0.93
H -0.20 2.14 -0.88
H -1.02 3.57 -0.23
H 0.57 3.07 0.41
H -1.17 2.32 1.75

19
[C-]#[N+]CCOC and CC#N, binding energy 24 kJ/mol
C 2.25 -1.52 0.47
N 1.81 -0.44 0.55
C 1.23 0.86 0.57
C 0.85 1.29 -0.84
O 0.28 2.57 -0.84
C -1.10 2.55 -0.53
H 0.34 0.82 1.21
H 1.95 1.56 1.00
H 0.17 0.55 -1.28
H 1.75 1.34 -1.45
H -1.65 1.95 -1.25
H -1.30 2.15 0.47
H -1.45 3.58 -0.57
C -0.70 -3.35 0.39
C -1.16 -1.97 0.46
N -1.53 -0.87 0.51
H 0.36 -3.38 0.64
H -1.26 -3.96 1.10
H -0.84 -3.73 -0.61

23
C=CC[C@@H](C)F and CC, binding energy 6 kJ/mol
C 1.18 1.06 -1.03
C 0.59 -0.09 -1.35
C -0.58 -0.68 -0.62
C -1.80 -0.86 -1.51
C -2.30 0.40 -2.15
F -1.46 -1.77 -2.52
H 0.83 1.65 -0.19
H 2.02 1.44 -1.59
H 0.97 -0.66 -2.20
H -0.85 -0.03 0.22
H -0.31 -1.65 -0.22
H -2.59 -1.34 -0.93
H -3.16 0.19 -2.79
H -2.60 1.12 -1.39
H -1.52 0.86 -2.76
C 1.70 -0.65 2.46
C 1.19 0.74 2.79
H 2.75 -0.76 2.75
H 1.13 -1.42 2.99
H 1.63 -0.85 1.39
H 0.15 0.86 2.51
H 1.77 1.51 2.27
H 1.26 0.95 3.86